## Tautomeric equilibria, calculated (isolated molecules, 298.15 K, machine-learned potential, ±0.8 kcal/mol)

tautomer A: tautomer B; ΔH (A to B) (kcal/mol); ΔG (A to B) (kcal/mol)
CC(=O)Nc1ccc2cccc(N=C(C)O)c2c1: CC(=O)Nc1ccc2cccc(NC(C)=O)c2c1; -9.0; -10.1
CC(O)=Nc1ccc2cccc(N=C(C)O)c2c1: CC(=O)Nc1ccc2cccc(NC(C)=O)c2c1; -19.2; -20.4
C=C(O)Nc1ccc2cccc(NC(=C)O)c2c1: CC(=O)Nc1ccc2cccc(NC(C)=O)c2c1; -48.9; -50.3
C=C(O)Nc1cccc2ccc(NC(C)=O)cc12: CC(=O)Nc1ccc2cccc(NC(C)=O)c2c1; -24.5; -25.1
C=C(O)Nc1ccc2cccc(O)c2c1: CC(=O)Nc1ccc2cccc(O)c2c1; -24.0; -24.5
CC(O)=Nc1ccc2cccc(O)c2c1: CC(=O)Nc1ccc2cccc(O)c2c1; -10.0; -10.6
C=C(O)Nc1ccc2cccc(S(C)(=O)=O)c2c1: CC(=O)Nc1ccc2cccc(S(C)(=O)=O)c2c1; -24.0; -24.7
CC(O)=Nc1ccc2cccc(S(C)(=O)=O)c2c1: CC(=O)Nc1ccc2cccc(S(C)(=O)=O)c2c1; -8.9; -9.7
C=C(O)Nc1cccc2ccc(Br)cc12: CC(=O)Nc1cccc2ccc(Br)cc12; -22.7; -23.6
CC(O)=Nc1cccc2ccc(Br)cc12: CC(=O)Nc1cccc2ccc(Br)cc12; -8.1; -8.9